Conformers of O=P(O)(O)[C@@H]1CCC[C@H](C2CC2)C1, computed (gas phase, atoms numbered as in the SMILES, hydrogens last, ±0.004 eV)

| conformer | shape | relative energy (eV) |
| --- | --- | --- |
| 1 | O1-P2-O3-H14 10°; O1-P2-O4-H15 -12°; O1-P2-C5-C6 62°; C8-C9-C10-C11 154°; P2 on C5 equatorial; C10 on C9 equatorial | 0.000 |
| 2 | O1-P2-O3-H14 12°; O1-P2-O4-H15 -12°; O1-P2-C5-C6 -54°; C8-C9-C10-C11 154°; P2 on C5 equatorial; C10 on C9 equatorial | 0.006 |
| 3 | O1-P2-O3-H14 16°; O1-P2-O4-H15 -6°; O1-P2-C5-C6 61°; C8-C9-C10-C11 -46°; P2 on C5 equatorial; C10 on C9 equatorial | 0.074 |
| 4 | O1-P2-O3-H14 13°; O1-P2-O4-H15 -11°; O1-P2-C5-C6 62°; C8-C9-C10-C11 -78°; P2 on C5 equatorial; C10 on C9 equatorial | 0.076 |
| 5 | O1-P2-O3-H14 12°; O1-P2-O4-H15 -11°; O1-P2-C5-C6 -55°; C8-C9-C10-C11 -151°; P2 on C5 equatorial; C10 on C9 equatorial | 0.080 |